## Conformers of CS[SiH2]COc1ccccc1, calculated (isolated molecules, atoms numbered as in the SMILES, hydrogens last, ±0.4 kJ/mol)

conformer: shape | energy above the lowest (kJ/mol)
1: C1-S2-Si3-C4 68°; S2-Si3-C4-O5 -68°; Si3-C4-O5-C6 -180°; C4-O5-C6-C7 -2° | 0.0
2: C1-S2-Si3-C4 -73°; S2-Si3-C4-O5 176°; Si3-C4-O5-C6 179°; C4-O5-C6-C7 0° | 3.2
3: C1-S2-Si3-C4 -46°; S2-Si3-C4-O5 -51°; Si3-C4-O5-C6 179°; C4-O5-C6-C7 2° | 4.6
4: C1-S2-Si3-C4 180°; S2-Si3-C4-O5 180°; Si3-C4-O5-C6 180°; C4-O5-C6-C7 180° | 5.2
5: C1-S2-Si3-C4 -71°; S2-Si3-C4-O5 54°; Si3-C4-O5-C6 77°; C4-O5-C6-C7 -174° | 5.4